Computed bond lengths and angles (isolated molecules, atoms numbered as in the SMILES, hydrogens last)

CCC/C=N\CCN:

bond: length (Å)
- C1-C2: 1.522
- C2-C3: 1.532
- C3-C4: 1.502
- C4=N5: 1.270
- N5-C6: 1.462
- C6-C7: 1.514
- C7-N8: 1.459

angle: value (degrees)
- C1-C2-C3: 112.4
- C2-C3-C4: 110.8
- C3-C4-N5: 129.3
- C4-N5-C6: 119.2
- N5-C6-C7: 108.8
- C6-C7-N8: 108.9

CN[C@@H]1CSN[C@@]1(OC)C(F)(F)/C=C\c1ncccc1CC(C)C:

bond: length (Å)
- C1-N2: 1.452
- N2-C3: 1.443
- C3-C4: 1.539
- C4-S5: 1.818
- S5-N6: 1.735
- N6-C7: 1.444
- C7-O8: 1.403
- O8-C9: 1.419
- C7-C10: 1.566
- C10-F11: 1.360
- C10-F12: 1.359
- C10-C13: 1.504
- C13=C14: 1.335
- C14-C15: 1.482
- C15:N16: 1.342
- N16:C17: 1.331
- C17:C18: 1.388
- C18:C19: 1.386
- C19:C20: 1.393
- C20-C21: 1.504
- C21-C22: 1.534
- C22-C23: 1.523
- C22-C24: 1.523
- C7-C3: 1.541
- C20:C15: 1.401

angle: value (degrees)
- C1-N2-C3: 113.6
- N2-C3-C4: 116.2
- N2-C3-C7: 111.8
- C4-C3-C7: 104.5
- C3-C4-S5: 105.3
- C4-S5-N6: 95.4
- S5-N6-C7: 107.9
- N6-C7-O8: 111.4
- N6-C7-C10: 108.6
- N6-C7-C3: 107.8
- O8-C7-C10: 111.7
- O8-C7-C3: 104.6
- C10-C7-C3: 112.6
- C7-O8-C9: 116.6

CN[C@@H]1CSN[C@]1(OC)C(F)(F)/C=C\c1ncccc1CC(C)C:

bond: length (Å)
- C1-N2: 1.458
- N2-C3: 1.453
- C3-C4: 1.528
- C4-S5: 1.831
- S5-N6: 1.733
- N6-C7: 1.458
- C7-O8: 1.395
- O8-C9: 1.429
- C7-C10: 1.553
- C10-F11: 1.357
- C10-F12: 1.369
- C10-C13: 1.499
- C13=C14: 1.333
- C14-C15: 1.486
- C15:N16: 1.340
- N16:C17: 1.333
- C17:C18: 1.388
- C18:C19: 1.386
- C19:C20: 1.393
- C20-C21: 1.504
- C21-C22: 1.534
- C22-C23: 1.523
- C22-C24: 1.523
- C7-C3: 1.548
- C20:C15: 1.400

angle: value (degrees)
- C1-N2-C3: 114.0
- N2-C3-C4: 111.4
- N2-C3-C7: 109.8
- C4-C3-C7: 102.8
- C3-C4-S5: 105.4
- C4-S5-N6: 94.7
- S5-N6-C7: 105.6
- N6-C7-O8: 112.7
- N6-C7-C10: 109.6
- N6-C7-C3: 106.0
- O8-C7-C10: 109.5
- O8-C7-C3: 104.0
- C10-C7-C3: 115.0
- C7-O8-C9: 118.9